## Computed deprotonation enthalpies (isolated molecules, 298.15 K, ±0.5 kcal/mol)

### N#CCC(C#N)c1ccco1

ion formed: atom; deprotonation enthalpy (kcal/mol)
- N#CC[C-](C#N)c1ccco1: C; 341.2
- N#C[CH-]C(C#N)c1ccco1: C; 357.0

### N#CCC(O)C#N

- N#CCC([O-])C#N: O; 341.5
- N#C[CH-]C(O)C#N: C; 347.4
- N#CC[C-](O)C#N: C; 359.5

### N#CCCC(F)(F)F

- N#C[CH-]CC(F)(F)F: C; 362.8

### N#CCCC1CO1

- N#C[CH-]CC1CO1: C; 369.0

### N#CCC[SiH3]

- N#C[CH-]C[SiH3]: C; 369.3

### N#CCCc1ccc(C#N)cc1

- N#C[CH-]Cc1ccc(C#N)cc1: C; 361.4

### N#CCCc1ccc(C(F)(F)F)cc1

- N#C[CH-]Cc1ccc(C(F)(F)F)cc1: C; 364.0

### N#CCCc1ccc([N+](=O)[O-])cc1

- N#C[CH-]Cc1ccc([N+](=O)[O-])cc1: C; 359.9